# Computed molecules in contact (gas phase, best geometry found, against the relaxed molecules far apart, ±0.4 kJ/mol)

pair,energy gained on contact (kJ/mol),closest contact
OC1=NOCC1 with C1CCOC1,50,H···O 1.68 Å
NC[C@@H]1CO1 with CCl,16,O···H 2.35 Å
[OH3+] with C1CCCC1,65,H···H 1.58 Å
C=CN(C)CO with CCO,45,H···O 1.88 Å
C1COC1 with CC=O,24,H···H 2.54 Å
[Br-] with Cl,78,Br···H 1.99 Å